**Calculated reaction thermochemistry (isolated molecules, 298.15 K, from a machine-learned potential, ±0.5 kcal/mol)**

reaction: type | ΔH (kcal/mol) | ΔG (kcal/mol)
- C#CCC(O)C=CN + methane, C → C#CCC(C)O + C=CN: exchange of groups with methane | 4.3 | 2.2
- C#CCC(O)C=CN + hydrogen, [H][H] → C#CCC(O)CCN: hydrogenation of the C=C bond | -24.8 | -15.6
- C#CCC(O)C=CN → C#CCC(=O)C=CN + hydrogen, [H][H]: loss of hydrogen from the alcohol | 6.1 | -2.6
- C#CCC(O)C=CN + chlorine, ClCl → C#CC(Cl)C(O)C=CN + hydrogen chloride, Cl: chlorination of a saturated carbon | -26.7 | -26.0
- C#CCC=CC(O)C=C + chlorine, ClCl → C#CC(Cl)C=CC(O)C=C + hydrogen chloride, Cl: chlorination of a saturated carbon | -25.6 | -25.1
- C#CCC=CC(O)C=C + bromine, BrBr → C#CCC=CC(O)C(Br)CBr: addition of bromine to the C=C bond | -29.2 | -17.5
- C#CCC=CC(O)C=C + hydrogen, [H][H] → C#CCC=CC(O)CC: hydrogenation of the C=C bond | -31.2 | -22.5
- C#CCC=CC(O)C=C + hydrogen chloride, Cl → C#CCC(Cl)CC(O)C=C: addition of hydrogen chloride to the C=C bond | -15.9 | -4.8
- C=C(C)C(O)C=CCN + methane, C → C=CC(O)C(=C)C + ethylamine, CCN: exchange of groups with methane | 5.0 | 1.8
- C=C(C)C(O)C=CCN + hydrogen, [H][H] → C=C(C)C(O)CCCN: hydrogenation of the C=C bond | -31.9 | -22.6
- C=C(C)C(O)C=CCN + chlorine, ClCl → C=C(C)C(O)C=CC(N)Cl + hydrogen chloride, Cl: chlorination of a saturated carbon | -34.4 | -34.6
- C=C(C)C(O)C=CCN + bromine, BrBr → C=C(C)C(O)C(Br)C(Br)CN: addition of bromine to the C=C bond | -31.7 | -20.1
- C=CC(O)B(O)O + chlorine, ClCl → C=CC(O)(Cl)B(O)O + hydrogen chloride, Cl: chlorination of a saturated carbon | -32.5 | -31.9
- C=CC(O)B(O)O + water, O → CC(O)C(O)B(O)O: addition of water to the C=C bond | -13.9 | -2.6
- C=CC(O)B(O)O + methane, C → ethylene, C=C + CC(O)B(O)O: exchange of groups with methane | 5.5 | 4.4
- C=CC(O)B(O)O + hydrogen chloride, Cl → OB(O)C(O)CCCl: addition of hydrogen chloride to the C=C bond | -14.0 | -3.7
- C=CC(O)Br + ammonia, N → C=CC(N)O + hydrogen bromide, Br: exchange of bromine for amino | 0.8 | 1.5
- C=CC(O)Br + hydrogen chloride, Cl → C=CC(O)Cl + hydrogen bromide, Br: exchange of bromine for chlorine | 1.7 | 1.7
- C=CC(O)Br + hydrogen chloride, Cl → OC(Br)CCCl: addition of hydrogen chloride to the C=C bond | -16.4 | -6.0
- C=CC(O)Br → C=CC(=O)Br + hydrogen, [H][H]: loss of hydrogen from the alcohol | 10.1 | 1.3
- C=CC(O)C#CC + water, O → CC#CC(O)C(C)O: addition of water to the C=C bond | -15.8 | -4.4
- C=CC(O)C#CC + hydrogen bromide, Br → CC#CC(O)CCBr: addition of hydrogen bromide to the C=C bond | -19.1 | -8.4
- C=CC(O)C#CC + 1,3-butadiene, C=CC=C → CC#CC(O)C1CC=CCC1: Diels-Alder reaction with 1,3-butadiene | -41.4 | -26.7
- C=CC(O)C#CC + bromine, BrBr → CC#CC(O)C(Br)CBr: addition of bromine to the C=C bond | -29.6 | -17.7
- C=CC(O)C#N + water, O → CC(O)C(O)C#N: addition of water to the C=C bond | -15.7 | -4.3
- C=CC(O)C#N + hydrogen bromide, Br → N#CC(O)CCBr: addition of hydrogen bromide to the C=C bond | -18.6 | -8.0
- C=CC(O)C#N + hydrogen chloride, Cl → CC(Cl)C(O)C#N: addition of hydrogen chloride to the C=C bond | -18.3 | -7.4
- C=CC(O)C#N + bromine, BrBr → N#CC(O)C(Br)CBr: addition of bromine to the C=C bond | -29.2 | -17.7
- C=CC(O)C(=C)C + bromine, BrBr → C=C(C)C(O)C(Br)CBr: addition of bromine to the C=C bond | -31.0 | -18.9
- C=CC(O)C(=C)C + hydrogen chloride, Cl → C=CC(O)C(C)(C)Cl: addition of hydrogen chloride to the C=C bond | -18.9 | -7.2
- C=CC(O)C(=C)C + water, O → C=CC(O)C(C)CO: addition of water to the C=C bond | -8.3 | 3.6
- C=CC(O)C(=C)C + 1,3-butadiene, C=CC=C → C=C(C)C(O)C1CC=CCC1: Diels-Alder reaction with 1,3-butadiene | -41.0 | -25.9
- C=CC(O)C(C)C + methane, C → C=CC(O)CC + ethane, CC: exchange of groups with methane | 4.2 | 3.1
- C=CC(O)C(C)C → C=CC(=O)C(C)C + hydrogen, [H][H]: loss of hydrogen from the alcohol | 13.7 | 4.8
- C=CC(O)C(C)C + water, O → CC(C)C(O)C(C)O: addition of water to the C=C bond | -13.2 | -1.4
- C=CC(O)C(C)C + water, O → CC(C)C(O)CCO: addition of water to the C=C bond | -9.8 | 1.7
- C=CC(O)C1CC1 + bromine, BrBr → OC(C(Br)CBr)C1CC1: addition of bromine to the C=C bond | -30.5 | -19.2
- C=CC(O)C1CC1 + hydrogen chloride, Cl → OC(CCCl)C1CC1: addition of hydrogen chloride to the C=C bond | -17.0 | -6.4
- C=CC(O)C1CC1 + water, O → OCCC(O)C1CC1: addition of water to the C=C bond | -10.7 | 0.9
- C=CC(O)C1CC1 + methane, C → propene, C=CC + hydroxymethylcyclopropane, OCC1CC1: exchange of groups with methane | 5.3 | 3.1
- C=CC(O)C=O → C=CC(=O)C=O + hydrogen, [H][H]: loss of hydrogen from the alcohol | 18.5 | 9.3
- C=CC(O)C=O + chlorine, ClCl → C=CC(O)(Cl)C=O + hydrogen chloride, Cl: chlorination of a saturated carbon | -32.6 | -32.0
- C=CC(O)C=O + water, O → CC(O)C(O)C=O: addition of water to the C=C bond | -14.9 | -3.5
- C=CC(O)C=O + hydrogen chloride, Cl → CC(Cl)C(O)C=O: addition of hydrogen chloride to the C=C bond | -18.0 | -7.3
- C=CC(O)CC(C)=O + hydrogen bromide, Br → CC(=O)CC(O)C(C)Br: addition of hydrogen bromide to the C=C bond | -20.5 | -9.6
- C=CC(O)CC(C)=O + hydrogen chloride, Cl → CC(=O)CC(O)C(C)Cl: addition of hydrogen chloride to the C=C bond | -18.8 | -7.9
- C=CC(O)CC(C)=O + methane, C → C=CC(C)O + acetone, CC(C)=O: exchange of groups with methane | 4.1 | 1.5
- C=CC(O)CC(C)=O + water, O → C=CC(O)CC(C)(O)O: hydration of the carbonyl group | -6.0 | 6.2